# Electron affinities of radicals, computed (gas phase, 298.15 K, from a machine-learned potential, ±2 kJ/mol)

| radical | anion | electron affinity (kJ/mol) |
| --- | --- | --- |
| [CH2]C(=O)OC1CCC(CC)CC1OC | [CH2-]C(=O)OC1CCC(CC)CC1OC | 184 |
| CCC1CCC(OC)C([O])C1 | CCC1CCC(OC)C([O-])C1 | 199 |
| CN(C)C1CC(C[NH])CCC1C(C)(C)C | CN(C)C1CC(C[NH-])CCC1C(C)(C)C | 98 |
| CN(C)C1CC(C[NH])CCC1C1CC1 | CN(C)C1CC(C[NH-])CCC1C1CC1 | 88 |
| CN(C)C1CC[C](C#N)CC1C(N)=O | CN(C)C1CC[C-](C#N)CC1C(N)=O | 144 |
| CN(C)C1CCC(C#N)C[C]1C(N)=O | CN(C)C1CCC(C#N)C[C-]1C(N)=O | 185 |
| CN(C)C1CCC(C#N)CC1C([NH])=O | CN(C)C1CCC(C#N)CC1C([NH-])=O | 320 |
| CN(C)C1CC[C](C(=O)O)C(C#N)C1 | CN(C)C1CC[C-](C(=O)O)C(C#N)C1 | 217 |
| CN(C)C1CCC(C([O])=O)C(C#N)C1 | CN(C)C1CCC(C(=O)[O-])C(C#N)C1 | 390 |
| CN(C)C1CCC(C(=O)O)[C](C#N)C1 | CN(C)C1CCC(C(=O)O)[C-](C#N)C1 | 179 |
| CN(C)C1CC[C](C(=O)O)C(CO)C1 | CN(C)C1CC[C-](C(=O)O)C(CO)C1 | 206 |
| CN(C)C1CCC(C([O])=O)C(CO)C1 | CN(C)C1CCC(C(=O)[O-])C(CO)C1 | 367 |
| CN(C)C1CCC([O])CC1C(C)(C)C | CN(C)C1CCC([O-])CC1C(C)(C)C | 195 |
| COC(=O)[C]1CC(Br)CCC1S | COC(=O)[C-]1CC(Br)CCC1S | 204 |
| COC(=O)C1CC(Br)CCC1[S] | COC(=O)C1CC(Br)CCC1[S-] | 248 |
| COC(=O)[C]1CC(C2CC2)CCC1[N+](=O)[O-] | COC(=O)[C-]1CC(C2CC2)CCC1[N+](=O)[O-] | 200 |